**Enthalpies of isomers, calculated (gas phase, 298.15 K)**

**C15H22O2Si (±0.3 kcal/mol)**

isomer: enthalpy above the lowest of these (kcal/mol)
COc1ccc([C@H]2CC[C@H]([Si](C)(C)C)C2=O)cc1: 0.7
COc1ccc([C@H]2CC[C@@H]([Si](C)(C)C)C2=O)cc1: 0.0

**C12H16N8O2S (±1 kcal/mol)**

CO[C@H]1CCC[C@@H](/N=C/n2nnc(C(=O)Nc3ncsn3)n2)C1: 39.3
C=Cc1nsc(Nc2nnnn2C(=O)O[C@H]2CCNC[C@H]2C)n1: 25.6
O=C(Nc1cncs1)N[C@@H]1CC[C@H](NC(=O)c2nn[nH]n2)CC1: 0.0

**C8H13NO2S (±0.2 kcal/mol)**

CC(=O)[C@H]1CCS[C@@H](C(N)=O)C1: 2.2
CC(=O)[C@H]1CCS[C@H](C(N)=O)C1: 0.0

**C11H13N5O2S (±0.3 kcal/mol)**

CC(=O)N/C=C/n1c(N(C)O)nc2nc(S)ccc21: 3.9
CC(=O)N/C=C\n1c(N(C)O)nc2nc(S)ccc21: 0.0

**C5H8N2 (±0.3 kcal/mol)**

C=CCCC=[N+]=[N-]: 61.6
C#CC(=N)CCN: 56.4
C=C(C)C(C)=[N+]=[N-]: 50.6
C#CCCC(=N)N: 44.4
CN1C=CNC=C1: 42.0
CN[C@H]1C[C@@H]1C#N: 38.4
C=CCCN=C=N: 37.6
CCC/N=C/C#N: 29.5
CC/C=N/CC#N: 27.0
N#C/C=C\CCN: 25.8
CNc1cc[nH]c1: 20.6
Cc1c[nH]c(C)n1: 0.0

**C14H23NO3 (±0.8 kcal/mol)**

C[C@]1(O)CC[C@H]2[C@H](CC[C@@H]2[N+](=O)[O-])[C@H]2CCC[C@H]21: 82.6
CCO[C@H]1C[C@@H]2[C@H]1C[C@@H]2OC(=O)N1CCCCC1: 61.5
NC(=O)[C@H]1C[C@H]2C[C@H](COC3CCC3)C[C@H]2CO1: 47.2
O=C(OC1CCNCC1)[C@H]1C[C@H]2CCCO[C@H]2C1: 30.0
O=C(NC1CCCC1)[C@H]1CC[C@@H]2CCOC[C@H]2O1: 28.5
CC(=O)N[C@H]1CC[C@]2(C)CO[C@H]3CCO[C@H]3[C@H]2C1: 24.0
O=C(O[C@H]1CCCCO1)N1CCC[C@@H]2CCC[C@@H]21: 18.3
COC(=O)[C@H]1CC[C@H](NC(C)=O)[C@H]2CCCC[C@@H]21: 0.0

**C18H26N2O3 (±0.3 kcal/mol)**

O=C(C[C@]1(C#C[C@H]2CCCCNC2)CC[C@H]([N+](=O)[O-])C1)C1CC1: 1.7
O=C(C[C@]1(C#C[C@@H]2CCCCNC2)CC[C@@H]([N+](=O)[O-])C1)C1CC1: 1.0
O=C(C[C@]1(C#C[C@@H]2CCCCNC2)CC[C@H]([N+](=O)[O-])C1)C1CC1: 0.2
O=C(C[C@]1(C#C[C@H]2CCCCNC2)CC[C@@H]([N+](=O)[O-])C1)C1CC1: 0.0

**C9H15NO2 (±0.2 kcal/mol)**

CC(=O)[C@@H]1CC[C@H](C(N)=O)CC1: 0.9
CC(=O)[C@@H]1CC[C@@H](C(N)=O)CC1: 0.0